**Isomers, calculated (isolated molecules, 298.15 K, from a machine-learned potential, ±0.3 kcal/mol)**

C18H29N5:

isomer	enthalpy above the lowest of these (kcal/mol)
C[C@@H]1CC[C@H]2CCCC[C@@]2(NN)C[C@H](/N=N/c2ccccn2)C1	0.0
C[C@@H]1CC[C@H]2CCCC[C@@]2(NN)C[C@@H](/N=N/c2ccccn2)C1	0.2
C[C@@H]1CC[C@@H]2CCCC[C@]2(NN)C[C@H](/N=N/c2ccccn2)C1	4.7

C10H14OS:

isomer	enthalpy above the lowest of these (kcal/mol)
CS[C@@H]1CC[C@@H](c2ccco2)C1	0.0
CS[C@@H]1CC[C@H](c2ccco2)C1	0.5

C14H17BrClN2O3PS:

isomer	enthalpy above the lowest of these (kcal/mol)
Cc1csc([P@@](CC=O)[C@@H](Br)NC(=O)[C@]2(Cl)CC[C@]2(C)C=O)n1	0.0
Cc1csc([P@@](CC=O)[C@@H](Br)NC(=O)[C@@]2(Cl)CC[C@@]2(C)C=O)n1	1.6
Cc1csc([P@@](CC=O)[C@@H](Br)NC(=O)[C@]2(Cl)CC[C@@]2(C)C=O)n1	1.9
Cc1csc([P@@](CC=O)[C@@H](Br)NC(=O)[C@@]2(Cl)CC[C@]2(C)C=O)n1	2.6

C5H9BrO:

isomer	enthalpy above the lowest of these (kcal/mol)
COC[C@@H]1C[C@H]1Br	0.0
COC[C@@H]1C[C@@H]1Br	0.8

C11H13ClN2O2P2:

isomer	enthalpy above the lowest of these (kcal/mol)
C[P@@](CC(=O)O)c1ccc([P@](CCl)CC#N)cn1	0.0
C[P@@](CC(=O)O)c1ccc([P@@](CCl)CC#N)cn1	2.0

C9H15F3N3O3PS:

isomer	enthalpy above the lowest of these (kcal/mol)
CP(C)[C@@]1(C(N)=O)C[C@@](S)(C(F)(F)F)N(C(N)=O)[C@@H]1O	0.0
CP(C)[C@@]1(C(N)=O)C[C@](S)(C(F)(F)F)N(C(N)=O)[C@H]1O	1.1
CP(C)[C@@]1(C(N)=O)C[C@](S)(C(F)(F)F)N(C(N)=O)[C@@H]1O	1.5
CP(C)[C@@]1(C(N)=O)C[C@@](S)(C(F)(F)F)N(C(N)=O)[C@H]1O	3.0